**Conformers of OC[C@@H]1CCNC[C@H](Cl)C1, calculated (isolated molecules, atoms numbered as in the SMILES, hydrogens last, ±0.4 kJ/mol)**

conformer  shape                                  energy above the lowest (kJ/mol)
1          H11-O1-C2-C3 -175°; O1-C2-C3-C4 -168°  0.00
2          H11-O1-C2-C3 73°; O1-C2-C3-C4 66°      1.82
3          H11-O1-C2-C3 179°; O1-C2-C3-C4 -56°    2.03
4          H11-O1-C2-C3 70°; O1-C2-C3-C4 -58°     2.57
5          H11-O1-C2-C3 71°; O1-C2-C3-C4 -67°     5.33